## Calculated geometry (gas phase, Å, at the energy minimum)

22
C6H9N3O4
H -2.2290 -0.0316 -3.5334
C -2.2954 -0.2013 -2.4612
H -3.2270 0.2364 -2.1119
N 0.4652 -0.0267 1.7844
H -2.3029 -1.2713 -2.2664
N -0.2666 -0.2720 -1.1150
C 1.8086 -0.7751 0.0504
H -0.4104 -1.2644 -1.0745
O -0.3068 1.3750 3.3011
C 0.8829 0.3194 -0.4633
H 1.3634 1.0038 -1.1572
O -1.0026 1.7209 -1.8502
O 1.5910 -2.0517 2.1194
H 1.2076 1.8243 1.0909
C 1.3090 -1.1030 1.4473
N -0.0025 0.2162 3.0757
C 0.4770 1.0636 0.8147
O -0.0786 -0.7270 3.8264
H 1.8404 -1.6689 -0.5675
H 2.8282 -0.4025 0.1538
H -0.5011 1.5227 0.7297
C -1.1502 0.5132 -1.7934

Structure: CC(=O)N[C@@H]1CC(=O)N([N+](=O)[O-])C1

30
C12H14N2O2
C 1.2351 -2.2257 1.3065
H 4.2786 -1.9461 2.7943
H 4.4054 -0.0147 1.2428
C 1.3091 -1.1351 0.4329
C -1.6114 -0.8832 -1.8388
H -2.3624 3.8039 1.1817
H 0.5043 1.2938 -0.5427
C 3.4535 -1.7198 2.1349
N 0.2432 -0.7998 -0.4268
H -3.6547 3.7205 -0.0085
C -1.9456 2.5593 -0.4847
H 0.3531 -2.8424 1.3165
H 2.5423 0.4966 -0.2519
H -2.6758 -1.0666 -1.7129
H -2.7073 0.6785 -0.1846
H -1.3173 -1.2713 -2.8147
C 3.5232 -0.6385 1.2671
H -3.4108 2.3707 1.1127
C 2.3064 -2.5057 2.1447
O -1.1349 3.2445 -1.0847
H 2.2360 -3.3496 2.8165
O -1.0428 -2.7316 -0.3645
H -1.2296 1.1401 -2.6100
C -1.1962 0.5694 -1.6855
H 0.9486 0.4095 -2.0124
C 2.4621 -0.3451 0.4191
C -2.9077 3.1340 0.5231
C -0.8027 -1.6193 -0.7841
N -2.0453 1.2219 -0.7081
C 0.2435 0.4519 -1.1777

Structure: CC(=O)N[C@@H]1CC(=O)N(c2ccccc2)C1